Bond lengths and angles of C#CCC(=O)/N=C/C(C)C, computed (isolated molecules, atoms numbered as in the SMILES, hydrogens last)

bond,length (Å)
C1#C2,1.205
C2-C3,1.460
C3-C4,1.522
C4=O5,1.206
C4-N6,1.402
N6=C7,1.270
C7-C8,1.493
C8-C9,1.527
C8-C10,1.528

angle,value (degrees)
C1-C2-C3,178.6
C2-C3-C4,111.9
C3-C4-O5,122.7
C3-C4-N6,113.4
O5-C4-N6,123.7
C4-N6-C7,118.5
N6-C7-C8,122.5
C7-C8-C9,109.8
C7-C8-C10,109.2
C9-C8-C10,111.0